Conformers (computed, gas phase, atoms numbered as in the SMILES, hydrogens last, from a machine-learned potential, ±0.4 kJ/mol)

**O[C@@H](Cc1ccc(C(F)(F)F)cc1)[C@H]1CO1**

conformer	shape	energy above the lowest (kJ/mol)
1	H17-O1-C2-C3 -165°; O1-C2-C3-C4 66°; C2-C3-C4-C5 102°; C6-C7-C8-F9 37°; O1-C2-C14-C15 -33°; hydrogen bond O1-H···O16 2.18 Å	0.00
2	H17-O1-C2-C3 -165°; O1-C2-C3-C4 65°; C2-C3-C4-C5 99°; C6-C7-C8-F9 74°; O1-C2-C14-C15 -33°; hydrogen bond O1-H···O16 2.18 Å	0.03
3	H17-O1-C2-C3 -166°; O1-C2-C3-C4 -176°; C2-C3-C4-C5 77°; C6-C7-C8-F9 88°; O1-C2-C14-C15 -33°; hydrogen bond O1-H···O16 2.19 Å	2.16
4	H17-O1-C2-C3 -168°; O1-C2-C3-C4 -67°; C2-C3-C4-C5 79°; C6-C7-C8-F9 143°; O1-C2-C14-C15 -32°; hydrogen bond O1-H···O16 2.24 Å	3.08

**O[C@@H](Cc1ccc(Cl)cc1)c1ccco1**

conformer	shape	energy above the lowest (kJ/mol)
1	H16-O1-C2-C3 -57°; O1-C2-C3-C4 59°; C2-C3-C4-C5 86°; O1-C2-C11-C12 2°	0.00
2	H16-O1-C2-C3 -74°; O1-C2-C3-C4 -174°; C2-C3-C4-C5 88°; O1-C2-C11-C12 121°	3.09
3	H16-O1-C2-C3 -176°; O1-C2-C3-C4 66°; C2-C3-C4-C5 92°; O1-C2-C11-C12 -17°	4.12
4	H16-O1-C2-C3 58°; O1-C2-C3-C4 -62°; C2-C3-C4-C5 -83°; O1-C2-C11-C12 -6°	4.86